Computed tautomeric equilibria (isolated molecules, 298.15 K, machine-learned potential, ±2 kJ/mol)

tautomer A	tautomer B	ΔH (A to B) (kJ/mol)	ΔG (A to B) (kJ/mol)	B at equilibrium (%)
CP(C)CC(O)=CCCl	CP(C)CC(=O)CCCl	-42.2	-43.5	>99
CP(C)CC(O)=CCCl	CP(C)C=C(O)CCCl	-13.1	-11.8	>99
CS(=O)(=O)C=C(O)CC(F)(F)F	CS(=O)(=O)CC(=O)CC(F)(F)F	-13.1	-14.8	>99
CS(=O)(=O)C=C(O)CC(F)(F)F	CS(=O)(=O)CC(O)=CC(F)(F)F	16.3	17.1	<1
CS(=O)(=O)CC(O)=CC1CC1	CS(=O)(=O)C=C(O)CC1CC1	-11.3	-9.9	98
CS(=O)(=O)CC(O)=CC1CC1	CS(=O)(=O)CC(=O)CC1CC1	-26.9	-27.7	>99
CS(=O)(=O)CC(O)=CC1CCC1	CS(=O)(=O)CC(=O)CC1CCC1	-31.1	-31.7	>99
CS(=O)(=O)CC(O)=CC1CCC1	CS(=O)(=O)C=C(O)CC1CCC1	-14.2	-12.8	>99